**Conformers, computed (gas phase, atoms numbered as in the SMILES, hydrogens last, from a machine-learned potential, ±0.1 kcal/mol)**

**C[C@@H]1C[C@@H]2[C@@H](N(C)C)C[C@]3(F)OCCC[C@@]23CCS1**

conformer: shape | relative energy (kcal/mol)
1: C4-C5-N6-C7 71°; C9 on C10 equatorial; F11 on C10 axial; C17 on C16 axial; C4 on C16 equatorial | 0.00
2: C4-C5-N6-C7 -75°; C9 on C10 equatorial; F11 on C10 axial; C17 on C16 axial; C4 on C16 equatorial | 1.30
3: C4-C5-N6-C7 -171°; C9 on C10 equatorial; F11 on C10 axial; C17 on C16 axial; C4 on C16 equatorial | 1.58
4: C4-C5-N6-C7 70°; C9 on C10 equatorial; F11 on C10 axial; C17 on C16 axial; C4 on C16 equatorial | 1.74
5: C4-C5-N6-C7 66°; C9 on C10 equatorial; F11 on C10 axial; C17 on C16 axial; C4 on C16 equatorial | 1.93

**C[C@@](N)(O)Br**

1: C1-C2-N3-H9 -56°; C1-C2-O4-H11 63° | 0.00
2: C1-C2-N3-H9 -170°; C1-C2-O4-H11 -92° | 2.29
3: C1-C2-N3-H9 176°; C1-C2-O4-H11 60° | 2.85

11
C[C@@](N)(O)Br conformer 1, 0.00 kcal/mol
C 0.3774 1.0469 -0.4636
C -0.1136 -0.3045 -0.0048
N -0.6606 -0.2808 1.2753
O -1.0331 -0.8956 -0.8359
Br 1.5954 -1.5262 -0.0833
H 0.8325 0.9702 -1.4467
H -0.4811 1.7161 -0.5033
H 1.1176 1.4396 0.2289
H -0.0218 0.0868 1.9618
H -1.0014 -1.1890 1.5539
H -0.6112 -1.0635 -1.6824

11
C[C@@](N)(O)Br conformer 2, 2.29 kcal/mol
C -0.0824 0.7103 -1.0169
C -0.0771 -0.3713 0.0377
N 0.5110 0.0752 1.2461
O -1.3475 -0.8775 0.2950
Br 0.9127 -1.9399 -0.7494
H -0.6434 1.5616 -0.6309
H 0.9310 1.0227 -1.2595
H -0.5639 0.3383 -1.9154
H 0.6572 -0.6967 1.8826
H 1.3957 0.5338 1.0835
H -1.6932 -0.3565 1.0271

11
C[C@@](N)(O)Br conformer 3, 2.85 kcal/mol
C 0.3353 -0.3452 -1.0968
C -0.2719 0.0430 0.2310
N 0.4799 -0.4756 1.3159
O -0.4335 1.4229 0.3624
Br -2.0868 -0.7893 0.3337
H -0.2584 0.0504 -1.9173
H 1.3384 0.0798 -1.1524
H 0.3913 -1.4256 -1.1841
H 0.0909 -0.1551 2.1929
H 1.4338 -0.1417 1.2477
H -1.0189 1.7364 -0.3331

**CNc1cnc(C#N)c(CS[C@@H]2CSCN(C(C)=O)C2)c1**

1: C1-N2-C3-C4 -161°; C6-C9-C10-S11 124°; C9-C10-S11-C12 -46°; C10-S11-C12-C13 -80°; C15-N16-C17-C18 -23° | 0.00
2: C1-N2-C3-C4 171°; C6-C9-C10-S11 114°; C9-C10-S11-C12 -52°; C10-S11-C12-C13 -120°; C15-N16-C17-C18 -17° | 2.07
3: C1-N2-C3-C4 -169°; C6-C9-C10-S11 93°; C9-C10-S11-C12 -154°; C10-S11-C12-C13 -156°; C15-N16-C17-C18 173° | 2.88
4: C1-N2-C3-C4 169°; C6-C9-C10-S11 74°; C9-C10-S11-C12 -135°; C10-S11-C12-C13 -79°; C15-N16-C17-C18 172° | 3.36
5: C1-N2-C3-C4 168°; C6-C9-C10-S11 -85°; C9-C10-S11-C12 156°; C10-S11-C12-C13 57°; C15-N16-C17-C18 174° | 4.28

**CN(C)[C@@H](N)n1ccnn1**

1: C1-N2-C4-N5 -63°; N2-C4-N5-H18 -171°; N2-C4-N6-C7 -84° | 0.00
2: C1-N2-C4-N5 176°; N2-C4-N5-H18 61°; N2-C4-N6-C7 -51° | 1.24
3: C1-N2-C4-N5 72°; N2-C4-N5-H18 74°; N2-C4-N6-C7 39° | 1.25
4: C1-N2-C4-N5 -64°; N2-C4-N5-H18 84°; N2-C4-N6-C7 91° | 2.02
5: C1-N2-C4-N5 -173°; N2-C4-N5-H18 64°; N2-C4-N6-C7 107° | 2.91

**NCNC(=O)CC(=O)OO**

1: H11-N1-C2-N3 -62°; N1-C2-N3-C4 69°; C2-N3-C4-O5 1°; N3-C4-C6-C7 -28°; C4-C6-C7-O8 47°; hydrogen bond N3-H···O8 2.07 Å; hydrogen bond O10-H···O8 1.85 Å | 0.00
2: H11-N1-C2-N3 162°; N1-C2-N3-C4 141°; C2-N3-C4-O5 1°; N3-C4-C6-C7 -30°; C4-C6-C7-O8 49°; hydrogen bond N3-H···O8 2.08 Å; hydrogen bond O10-H···O8 1.84 Å | 2.28
3: H11-N1-C2-N3 -81°; N1-C2-N3-C4 145°; C2-N3-C4-O5 -2°; N3-C4-C6-C7 -118°; C4-C6-C7-O8 -121°; hydrogen bond O10-H···O8 1.85 Å | 4.85

18
NCNC(=O)CC(=O)OO conformer 1, 0.00 kcal/mol
N 0.2765 -1.2714 -2.9388
C -0.6744 -1.2491 -1.8587
N -0.2262 -0.6024 -0.6269
C -0.0340 0.7292 -0.6009
O -0.2321 1.4545 -1.5606
C 0.5120 1.3360 0.6913
C 0.1931 0.6043 1.9579
O 0.2958 -0.5854 2.1619
O -0.2214 1.4546 2.9051
O -0.4854 0.7605 4.1350
H 0.5009 -0.3238 -3.2108
H 1.1323 -1.7318 -2.6626
H -1.5622 -0.7256 -2.2041
H -0.9500 -2.2669 -1.5951
H -0.0056 -1.1411 0.1945
H 0.1646 2.3628 0.7457
H 1.6000 1.3551 0.6014
H -0.2838 -0.1595 3.8656

18
NCNC(=O)CC(=O)OO conformer 2, 2.28 kcal/mol
N -2.9054 0.4289 -0.8766
C -1.5995 0.7648 -1.4125
N -0.5937 0.2117 -0.5315
C 0.5416 -0.3463 -0.9924
O 0.8440 -0.4248 -2.1695
C 1.4742 -0.9650 0.0515
C 1.4520 -0.3526 1.4171
O 0.4781 -0.0939 2.0884
O 2.6978 -0.1255 1.8557
O 2.6771 0.4193 3.1852
H -3.6155 1.0240 -1.2777
H -3.1472 -0.5276 -1.0961
H -1.3860 0.3796 -2.4091
H -1.5185 1.8519 -1.4432
H -0.7671 0.2407 0.4615
H 2.4789 -0.9446 -0.3580
H 1.1785 -2.0095 0.1674
H 1.7107 0.4689 3.3396

18
NCNC(=O)CC(=O)OO conformer 3, 4.85 kcal/mol
N 0.3103 -1.5432 -2.9642
C 0.2464 -1.6618 -1.5198
N 0.0580 -0.3375 -0.9668
C -0.6918 -0.1048 0.1326
O -1.2958 -0.9667 0.7418
C -0.7590 1.3509 0.5801
C -0.1707 1.5033 1.9553
O -0.7182 1.9256 2.9397
O 1.1165 1.1068 1.9554
O 1.6882 1.2537 3.2649
H -0.6168 -1.4723 -3.3602
H 0.7532 -2.3568 -3.3657
H -0.5656 -2.2754 -1.1318
H 1.1890 -2.0855 -1.1723
H 0.5853 0.4074 -1.3867
H -1.8036 1.6409 0.6446
H -0.2362 2.0208 -0.1013
H 0.9107 1.5945 3.7545

**Cc1cc2cnccc2cc1CO[C@@H]1CNCC[C@H]2NCOC[C@@H]21**

1: C10-C11-C12-O13 -128°; C11-C12-O13-C14 91°; C12-O13-C14-C15 -65°; C18 on C19 equatorial; C14 on C24 equatorial | 0.00
2: C10-C11-C12-O13 -110°; C11-C12-O13-C14 67°; C12-O13-C14-C15 -100° | 0.13
3: C10-C11-C12-O13 -114°; C11-C12-O13-C14 63°; C12-O13-C14-C15 -162° | 3.07
4: C10-C11-C12-O13 5°; C11-C12-O13-C14 139°; C12-O13-C14-C15 47°; C18 on C19 equatorial; C14 on C24 equatorial | 3.86
5: C10-C11-C12-O13 117°; C11-C12-O13-C14 -67°; C12-O13-C14-C15 -89°; C18 on C19 equatorial; C14 on C24 equatorial | 4.67